Conformers of COC(=O)/C=C\C(C)C (calculated, gas phase, atoms numbered as in the SMILES, hydrogens last, ±0.1 kcal/mol)

{"conformer": "1", "shape": "C1-O2-C3-O4 0°; O2-C3-C5-C6 -173°; C5-C6-C7-C8 129°", "energy_above_the_lowest_kcal_per_mol": 0.00}
{"conformer": "2", "shape": "C1-O2-C3-O4 -1°; O2-C3-C5-C6 -12°; C5-C6-C7-C8 98°", "energy_above_the_lowest_kcal_per_mol": 1.51}
{"conformer": "3", "shape": "C1-O2-C3-O4 -1°; O2-C3-C5-C6 -14°; C5-C6-C7-C8 106°", "energy_above_the_lowest_kcal_per_mol": 1.54}
{"conformer": "4", "shape": "C1-O2-C3-O4 0°; O2-C3-C5-C6 180°; C5-C6-C7-C8 -64°", "energy_above_the_lowest_kcal_per_mol": 3.25}